# Conformers, calculated (isolated molecules, atoms numbered as in the SMILES, hydrogens last, from a machine-learned potential, ±0.4 kJ/mol)

## COC(=O)CN(C)/C=C/C(F)(F)F

conformer: shape | relative energy (kJ/mol)
- 1: C1-O2-C3-O4 0°; O2-C3-C5-N6 -179°; C3-C5-N6-C7 -71°; C5-N6-C8-C9 -158°; C8-C9-C10-F11 -123° | 0.0
- 2: C1-O2-C3-O4 1°; O2-C3-C5-N6 -158°; C3-C5-N6-C7 -81°; C5-N6-C8-C9 8°; C8-C9-C10-F11 125° | 0.6
- 3: C1-O2-C3-O4 -3°; O2-C3-C5-N6 -31°; C3-C5-N6-C7 89°; C5-N6-C8-C9 -7°; C8-C9-C10-F11 -2° | 2.6
- 4: C1-O2-C3-O4 -2°; O2-C3-C5-N6 -94°; C3-C5-N6-C7 -70°; C5-N6-C8-C9 -154°; C8-C9-C10-F11 117° | 5.0
- 5: C1-O2-C3-O4 0°; O2-C3-C5-N6 -123°; C3-C5-N6-C7 -72°; C5-N6-C8-C9 -156°; C8-C9-C10-F11 -3° | 5.4

## OCC1=CCC[C@H]1C1CCC1

- 1: H12-O1-C2-C3 -58°; O1-C2-C3-C4 117°; C6-C7-C8-C9 -63° | 0.0
- 2: H12-O1-C2-C3 55°; O1-C2-C3-C4 4°; C6-C7-C8-C9 -63° | 1.3
- 3: H12-O1-C2-C3 -57°; O1-C2-C3-C4 120°; C6-C7-C8-C9 -49° | 2.1
- 4: H12-O1-C2-C3 -55°; O1-C2-C3-C4 122°; C6-C7-C8-C9 -61° | 2.4
- 5: H12-O1-C2-C3 170°; O1-C2-C3-C4 119°; C6-C7-C8-C9 -167° | 4.0

## CC(C)(C)/N=C/C=C\F

- 1: C1-C2-N5-C6 -61°; N5-C6-C7-C8 -180° | 0.0
- 2: C1-C2-N5-C6 -122°; N5-C6-C7-C8 4° | 14.6

## CC(C)(C)/N=C\C=C\F

- 1: C1-C2-N5-C6 -63°; N5-C6-C7-C8 -180° | 0.0
- 2: C1-C2-N5-C6 -80°; N5-C6-C7-C8 100° | 21.1